**Tautomers, computed (gas phase, 298.15 K, ±2 kJ/mol)**

tautomer A: tautomer B | ΔH (A to B) (kJ/mol) | ΔG (A to B) (kJ/mol)
O=C(O)Cc1n[nH]c(B(O)O)n1: OB(O)c1nnc(C=C(O)O)[nH]1 | 55 | 59
O=C(O)Cc1n[nH]c(B(O)O)n1: O=C(O)C=C1N=C(B(O)O)NN1 | 110 | 113
O=C(O)Cc1n[nH]c(B(O)O)n1: O=C(O)Cc1nnc(B(O)O)[nH]1 | 19 | 20
O=C(O)Cc1n[nH]c(B(O)O)n1: O=C(O)Cc1nc(B(O)O)n[nH]1 | 5 | 7